Bond dissociation enthalpies, calculated (gas phase, 298.15 K, ±1.9 kJ/mol)

C=CCC=CF:

bond	radicals formed	bond dissociation enthalpy (kJ/mol)
C-H	C=C[CH]C=CF + hydrogen atom, [H]	316.1
C-C	vinyl radical, [CH]=C + [CH2]C=CF	358.1
C-C	allyl radical, [CH2]C=C + [CH]=CF	375.1
C-H	C=[C]CC=CF + hydrogen atom, [H]	452.8
C-H	[CH]=CCC=CF + hydrogen atom, [H]	465.4
C-H	C=CC[C]=CF + hydrogen atom, [H]	468.5
C-H	C=CCC=[C]F + hydrogen atom, [H]	473.0
C-F	[CH]=CCC=C + fluorine atom, [F]	519.4

NCc1nocc1F:

bond	radicals formed	bond dissociation enthalpy (kJ/mol)
C-N	amino radical, [NH2] + [CH2]c1nocc1F	318.9
C-H	N[CH]c1nocc1F + hydrogen atom, [H]	335.0
N-H	[NH]Cc1nocc1F + hydrogen atom, [H]	424.7
C-C	[CH2]N + Fc1[c]noc1	432.1
C-H	NCc1no[c]c1F + hydrogen atom, [H]	502.0
C-F	NCc1[c]con1 + fluorine atom, [F]	527.9

Cc1ccc(CO)nc1:

bond	radicals formed	bond dissociation enthalpy (kJ/mol)
C-H	Cc1ccc([CH]O)nc1 + hydrogen atom, [H]	333.9
C-O	[CH2]c1ccc(C)cn1 + hydroxyl radical, [OH]	354.2
C-H	[CH2]c1ccc(CO)nc1 + hydrogen atom, [H]	377.0
C-C	Cc1cc[c]nc1 + [CH2]O	409.9
C-C	methyl radical, [CH3] + OCc1cc[c]cn1	438.6
O-H	Cc1ccc(C[O])nc1 + hydrogen atom, [H]	445.4
C-H	Cc1[c]nc(CO)cc1 + hydrogen atom, [H]	452.8
C-H	Cc1[c]cc(CO)nc1 + hydrogen atom, [H]	468.8
C-H	Cc1c[c]c(CO)nc1 + hydrogen atom, [H]	472.8